Computed tautomeric equilibria (gas phase, 298.15 K, ±0.5 kcal/mol):

tautomer A: tautomer B; ΔH (A to B) (kcal/mol); ΔG (A to B) (kcal/mol)
C=C(O)NN1CCC(N)C1: CC(=O)NN1CCC(N)C1; -22.0; -23.0
CC(O)=NN1CCC(N)C1: CC(=O)NN1CCC(N)C1; -4.8; -5.4
CC(O)=NN1CCC(S(C)(=O)=O)C1: CC(=O)NN1CCC(S(C)(=O)=O)C1; -3.1; -3.9
C=C(O)NN1CCC(S(C)(=O)=O)C1: CC(=O)NN1CCC(S(C)(=O)=O)C1; -21.9; -22.8
C=C(O)NN1CCC(S)C1: CC(=O)NN1CCC(S)C1; -23.0; -22.8
CC(O)=NN1CCC(S)C1: CC(=O)NN1CCC(S)C1; -4.9; -5.1
C=C(O)NN1CCC([N+](=O)[O-])C1: CC(=O)NN1CCC([N+](=O)[O-])C1; -21.8; -22.9
CC(O)=NN1CCC([N+](=O)[O-])C1: CC(=O)NN1CCC([N+](=O)[O-])C1; -3.2; -3.8
CC(O)=NN1CCC(=[N+]([O-])O)C1: CC(=O)NN1CCC([N+](=O)[O-])C1; -14.4; -14.7
CC(=O)NN1CCC(=[N+]([O-])O)C1: CC(=O)NN1CCC([N+](=O)[O-])C1; -10.5; -10.2
C=C(O)OC1CCN(C#N)C1: CC(=O)OC1CCN(C#N)C1; -26.4; -27.0
C=C(O)N1CCC(OC(C)=O)C1: CC(=O)OC1CCN(C(C)=O)C1; -24.2; -24.6
C=C(O)OC1CCN(C(C)=O)C1: CC(=O)OC1CCN(C(C)=O)C1; -26.1; -26.8
C=C(O)OC1CCN(C(=C)O)C1: CC(=O)OC1CCN(C(C)=O)C1; -51.2; -52.2
C=C(O)OC1CCN(C(C)C)C1: CC(=O)OC1CCN(C(C)C)C1; -25.9; -26.6
C=C(O)OC1CCN(C)C1: CC(=O)OC1CCN(C)C1; -25.8; -26.5